Calculated enthalpies of homolysis (gas phase, 298.15 K, some bonds left out, ±0.02 eV)

CC(=O)OC(C)N=O:

bond: radicals formed, enthalpy of homolysis (eV)
C-N: C[CH]OC(C)=O + [N]=O, 1.738
C-O: CC([O])=O + C[CH]N=O, 2.614
C-C: CC(=O)O[CH]N=O + [CH3], 2.852
C-H: C[C](N=O)OC(C)=O + [H], 3.185
C-C: [CH3] + CC(N=O)O[C]=O, 4.154
C-H: [CH2]C(=O)OC(C)N=O + [H], 4.280
C-H: [CH2]C(N=O)OC(C)=O + [H], 4.431

CC(=O)OCC(N)N=O:

C-N: CC(=O)OC[CH]N + [N]=O, 1.385
C-C: [CH2]OC(C)=O + N[CH]N=O, 2.437
C-N: CC(=O)OC[CH]N=O + [NH2], 2.628
C-H: CC(=O)OC[C](N)N=O + [H], 2.932
C-C: [CH3] + NC(CO[C]=O)N=O, 4.055
C-O: C[C]=O + NC(C[O])N=O, 4.259
C-H: [CH2]C(=O)OCC(N)N=O + [H], 4.273

CC(=O)OCCN=O:

C-N: [CH2]COC(C)=O + [N]=O, 1.734
C-C: [CH2]OC(C)=O + [CH2]N=O, 2.566
C-H: CC(=O)OC[CH]N=O + [H], 3.088
C-O: CC([O])=O + [CH2]CN=O, 3.768
C-C: [CH3] + O=[C]OCCN=O, 4.135
C-H: CC(=O)O[CH]CN=O + [H], 4.175
C-H: [CH2]C(=O)OCCN=O + [H], 4.276
C-O: C[C]=O + [O]CCN=O, 4.388